## Conformers (calculated, isolated molecules, atoms numbered as in the SMILES, hydrogens last, machine-learned potential, ±0.1 kcal/mol)

### CN(C)CCO[N+](=O)[O-]

| conformer | shape | energy above the lowest (kcal/mol) |
| --- | --- | --- |
| 1 | C1-N2-C4-C5 77°; N2-C4-C5-O6 65°; C4-C5-O6-N7 -91°; C5-O6-N7-O8 -18° | 0.00 |
| 2 | C1-N2-C4-C5 -81°; N2-C4-C5-O6 178°; C4-C5-O6-N7 -81°; C5-O6-N7-O8 -3° | 0.57 |
| 3 | C1-N2-C4-C5 -169°; N2-C4-C5-O6 -82°; C4-C5-O6-N7 -78°; C5-O6-N7-O8 176° | 0.61 |
| 4 | C1-N2-C4-C5 169°; N2-C4-C5-O6 85°; C4-C5-O6-N7 178°; C5-O6-N7-O8 179° | 0.74 |
| 5 | C1-N2-C4-C5 -168°; N2-C4-C5-O6 173°; C4-C5-O6-N7 178°; C5-O6-N7-O8 -179° | 0.82 |

### COC(=O)CCO[N+](=O)[O-]

| conformer | shape | energy above the lowest (kcal/mol) |
| --- | --- | --- |
| 1 | C1-O2-C3-O4 0°; O2-C3-C5-C6 156°; C3-C5-C6-O7 -71°; C5-C6-O7-N8 175°; C6-O7-N8-O9 2° | 0.00 |
| 2 | C1-O2-C3-O4 0°; O2-C3-C5-C6 -179°; C3-C5-C6-O7 -174°; C5-C6-O7-N8 -79°; C6-O7-N8-O9 -2° | 0.12 |
| 3 | C1-O2-C3-O4 -1°; O2-C3-C5-C6 152°; C3-C5-C6-O7 -66°; C5-C6-O7-N8 -79°; C6-O7-N8-O9 177° | 0.16 |
| 4 | C1-O2-C3-O4 0°; O2-C3-C5-C6 -180°; C3-C5-C6-O7 -180°; C5-C6-O7-N8 180°; C6-O7-N8-O9 180° | 0.25 |